# Conformers of CC(=O)c1ncnn1C(=O)/N=N/c1csc(C)c1, calculated (gas phase, atoms numbered as in the SMILES, hydrogens last, from a machine-learned potential, ±0.4 kJ/mol)

conformer,shape,relative energy (kJ/mol)
1,C1-C2-C4-N5 16°; N7-N8-C9-O10 51°; N8-C9-N11-N12 20°; N11-N12-C13-C14 -179°,0.00
2,C1-C2-C4-N5 15°; N7-N8-C9-O10 53°; N8-C9-N11-N12 19°; N11-N12-C13-C14 -179°,0.00
3,C1-C2-C4-N5 33°; N7-N8-C9-O10 24°; N8-C9-N11-N12 -149°; N11-N12-C13-C14 -180°,2.10
4,C1-C2-C4-N5 -34°; N7-N8-C9-O10 142°; N8-C9-N11-N12 -53°; N11-N12-C13-C14 179°,3.05
5,C1-C2-C4-N5 92°; N7-N8-C9-O10 -176°; N8-C9-N11-N12 109°; N11-N12-C13-C14 -178°,5.77